Electron affinities of radicals, computed (gas phase, 298.15 K, ±1.8 kJ/mol)

{"radical": "[O]c1nnc[nH]1", "anion": "[O-]c1nnc[nH]1", "electron_affinity_kj_per_mol": 251}
{"radical": "[O]c1csnn1", "anion": "[O-]c1csnn1", "electron_affinity_kj_per_mol": 257}
{"radical": "OC1=NN=C[N]1", "anion": "Oc1nnc[n-]1", "electron_affinity_kj_per_mol": 297}
{"radical": "[O]c1cnns1", "anion": "[O-]c1cnns1", "electron_affinity_kj_per_mol": 301}
{"radical": "[O]c1cnno1", "anion": "[O-]c1cnno1", "electron_affinity_kj_per_mol": 302}
{"radical": "[O]c1cnon1", "anion": "[O-]c1cnon1", "electron_affinity_kj_per_mol": 303}
{"radical": "[O]c1nccnn1", "anion": "[O-]c1nccnn1", "electron_affinity_kj_per_mol": 305}
{"radical": "[O]c1nnc(F)o1", "anion": "[O-]c1nnc(F)o1", "electron_affinity_kj_per_mol": 320}
{"radical": "[O]c1nnn[nH]1", "anion": "[O-]c1nnn[nH]1", "electron_affinity_kj_per_mol": 326}
{"radical": "[O]c1cnnnc1", "anion": "[O-]c1cnnnc1", "electron_affinity_kj_per_mol": 353}
{"radical": "OC1=NN=N[N]1", "anion": "Oc1nnn[n-]1", "electron_affinity_kj_per_mol": 363}
{"radical": "[O]c1nnnn1C(F)F", "anion": "[O-]c1nnnn1C(F)F", "electron_affinity_kj_per_mol": 381}
{"radical": "[O]c1nnno1", "anion": "[O-]c1nnno1", "electron_affinity_kj_per_mol": 396}